## Proton affinities of O=C(O)N1CCN(C(F)(F)F)CC1, computed (isolated molecules, 298.15 K, from a machine-learned potential, ±0.02 eV)

ion formed: atom | proton affinity (eV)
- OC(=[OH+])N1CCN(C(F)(F)F)CC1: O | 8.722
- O=C(O)N1CC[NH+](C(F)(F)F)CC1: N | 8.693